# Effects of one substituent, computed (gas phase, 298.15 K, ±2 kJ/mol)

## Bond dissociation enthalpy

substituent: molecule | product | bond dissociation enthalpy (kJ/mol)
- tert-butyl: CC(C)CNC(=O)NCC(C)(C)C | CC(C)CNC(=O)[N]CC(C)(C)C + [H] | 422
- isopropyl: CC(C)CNC(=O)NCC(C)C | CC(C)C[N]C(=O)NCC(C)C + [H] | 422
- hydroxymethyl: CC(C)CNC(=O)NCCO | CC(C)CNC(=O)[N]CCO + [H] | 423
- trifluoromethyl: CC(C)CNC(=O)NCC(F)(F)F | CC(C)CNC(=O)[N]CC(F)(F)F + [H] | 427
- benzyl: CC(C)CNC(=O)NCCc1ccccc1 | CC(C)CNC(=O)[N]CCc1ccccc1 + [H] | 431

- isopropyl: COc1c[nH]c2cc(C(C)C)ccc12 | COc1c[nH]c2cc(C(C)C)[c]cc12 + [H] | 471
- aminomethyl: COc1c[nH]c2cc(CN)ccc12 | COc1c[nH]c2cc(CN)[c]cc12 + [H] | 472
- ethyl: CCc1ccc2c(OC)c[nH]c2c1 | CCc1[c]cc2c(OC)c[nH]c2c1 + [H] | 473
- H: COc1c[nH]c2ccccc12 | COc1c[nH]c2cc[c]cc12 + [H] | 474
- bromo: COc1c[nH]c2cc(Br)ccc12 | COc1c[nH]c2cc(Br)[c]cc12 + [H] | 479

## Proton affinity

substituent: molecule | product | proton affinity (kJ/mol)
- bromo: OC(CCl)CBr | [OH2+]C(CCl)CBr | 777
- H: CC(O)CCl | CC([OH2+])CCl | 781
- mercapto: OC(CS)CCl | [OH2+]C(CS)CCl | 795
- hydroxy: OCC(O)CCl | OCC([OH2+])CCl | 802
- methylsulfonyl: CS(=O)(=O)CC(O)CCl | CS(=O)(=O)CC([OH2+])CCl | 824